Computed geometry and vibrations of C#C[C@@H]1CO[C@@H](C(C)C)C1, C9H14O (isolated molecules, Å, at the energy minimum)

Vibrational wavenumbers, cm⁻¹: 25, 98, 115, 173, 201, 224, 236, 259, 311, 378, 412, 456, 507, 528, 583, 645, 650, 653, 834, 864, 910, 934, 946, 972, 1006, 1020, 1062, 1078, 1102, 1123, 1165, 1168, 1205, 1237, 1256, 1296, 1308, 1326, 1337, 1351, 1361, 1394, 1406, 1419, 1426, 1496, 1497, 1501, 1512, 1519, 1522, 2173, 2958, 3006, 3025, 3030, 3034, 3066, 3076, 3100, 3105, 3117, 3129, 3132, 3136, 3463
Zero-point energy: 132.3 kcal/mol
Entropy at 298.15 K (vibrations below 60 cm^-1 counted as 60): 419.6 J/(mol K)
Rotational constants (GHz): 3.052, 0.727, 0.623

24
C9H14O
C -0.810 4.218 -0.730
C -0.747 3.172 -0.133
C -0.636 1.906 0.579
C 0.775 1.641 1.129
O 0.861 0.236 1.218
C 0.321 -0.251 -0.008
C 0.011 -1.729 0.123
C -0.559 -2.261 -1.187
C 1.252 -2.512 0.530
C -0.889 0.652 -0.295
H -0.874 5.139 -1.253
H -1.336 1.909 1.414
H 1.524 2.031 0.431
H 0.944 2.064 2.115
H 1.076 -0.112 -0.796
H -0.745 -1.827 0.909
H 0.163 -2.132 -1.996
H -0.774 -3.326 -1.103
H -1.479 -1.753 -1.472
H 2.025 -2.421 -0.237
H 1.659 -2.143 1.468
H 1.017 -3.570 0.642
H -1.814 0.161 0.004
H -0.965 0.909 -1.349